# Conformers, computed (gas phase, atoms numbered as in the SMILES, hydrogens last, ±0.1 kcal/mol)

## CC(=O)O[C@H]1C[C@H]1/C=C/C(=O)O

{"conformer": "1", "shape": "C1-C2-O4-C5 177°; C2-O4-C5-C6 -157°; C6-C7-C8-C9 -148°; C8-C9-C10-O11 1°; C9-C10-O12-H22 -180°", "delta_e_kcal_per_mol": 0.00}
{"conformer": "2", "shape": "C1-C2-O4-C5 179°; C2-O4-C5-C6 -160°; C6-C7-C8-C9 -147°; C8-C9-C10-O11 -180°; C9-C10-O12-H22 -180°", "delta_e_kcal_per_mol": 0.57}
{"conformer": "3", "shape": "C1-C2-O4-C5 176°; C2-O4-C5-C6 -150°; C6-C7-C8-C9 19°; C8-C9-C10-O11 4°; C9-C10-O12-H22 -180°", "delta_e_kcal_per_mol": 0.97}
{"conformer": "4", "shape": "C1-C2-O4-C5 176°; C2-O4-C5-C6 -149°; C6-C7-C8-C9 18°; C8-C9-C10-O11 -174°; C9-C10-O12-H22 -179°", "delta_e_kcal_per_mol": 1.01}
{"conformer": "5", "shape": "C1-C2-O4-C5 -179°; C2-O4-C5-C6 87°; C6-C7-C8-C9 12°; C8-C9-C10-O11 -177°; C9-C10-O12-H22 -180°", "delta_e_kcal_per_mol": 3.10}

## CC(=O)O[C@H]1C[C@H]1/C=C\C(=O)O

{"conformer": "1", "shape": "C1-C2-O4-C5 178°; C2-O4-C5-C6 -163°; C6-C7-C8-C9 -143°; C8-C9-C10-O11 2°; C9-C10-O12-H22 180°", "delta_e_kcal_per_mol": 0.00}
{"conformer": "2", "shape": "C1-C2-O4-C5 -180°; C2-O4-C5-C6 -160°; C6-C7-C8-C9 -144°; C8-C9-C10-O11 3°; C9-C10-O12-H22 180°", "delta_e_kcal_per_mol": 0.00}
{"conformer": "3", "shape": "C1-C2-O4-C5 -180°; C2-O4-C5-C6 90°; C6-C7-C8-C9 -142°; C8-C9-C10-O11 1°; C9-C10-O12-H22 180°", "delta_e_kcal_per_mol": 0.25}
{"conformer": "4", "shape": "C1-C2-O4-C5 -178°; C2-O4-C5-C6 -149°; C6-C7-C8-C9 -177°; C8-C9-C10-O11 132°; C9-C10-O12-H22 -10°; hydrogen bond O12-H···O3 1.86 Å", "delta_e_kcal_per_mol": 1.54}

## CC(=O)O[C@H]1C[C@@H]1/C=C\C(=O)O

{"conformer": "1", "shape": "C1-C2-O4-C5 178°; C2-O4-C5-C6 -161°; C6-C7-C8-C9 146°; C8-C9-C10-O11 -2°; C9-C10-O12-H22 -180°", "delta_e_kcal_per_mol": 0.00}
{"conformer": "2", "shape": "C1-C2-O4-C5 176°; C2-O4-C5-C6 -163°; C6-C7-C8-C9 146°; C8-C9-C10-O11 -1°; C9-C10-O12-H22 -179°", "delta_e_kcal_per_mol": 0.02}
{"conformer": "3", "shape": "C1-C2-O4-C5 177°; C2-O4-C5-C6 -162°; C6-C7-C8-C9 145°; C8-C9-C10-O11 179°; C9-C10-O12-H22 180°", "delta_e_kcal_per_mol": 1.61}
{"conformer": "4", "shape": "C1-C2-O4-C5 -178°; C2-O4-C5-C6 95°; C6-C7-C8-C9 144°; C8-C9-C10-O11 177°; C9-C10-O12-H22 180°", "delta_e_kcal_per_mol": 1.94}
{"conformer": "5", "shape": "C1-C2-O4-C5 -178°; C2-O4-C5-C6 -145°; C6-C7-C8-C9 168°; C8-C9-C10-O11 -136°; C9-C10-O12-H22 9°; hydrogen bond O12-H···O3 1.93 Å", "delta_e_kcal_per_mol": 2.47}

## C#CC/C=N/CC(=O)OC

{"conformer": "1", "shape": "C2-C3-C4-N5 131°; C4-N5-C6-C7 -90°; N5-C6-C7-O8 34°; C6-C7-O9-C10 -176°", "delta_e_kcal_per_mol": 0.00}
{"conformer": "2", "shape": "C2-C3-C4-N5 129°; C4-N5-C6-C7 -101°; N5-C6-C7-O8 34°; C6-C7-O9-C10 -176°", "delta_e_kcal_per_mol": 0.01}
{"conformer": "3", "shape": "C2-C3-C4-N5 130°; C4-N5-C6-C7 -115°; N5-C6-C7-O8 -137°; C6-C7-O9-C10 179°", "delta_e_kcal_per_mol": 0.53}
{"conformer": "4", "shape": "C2-C3-C4-N5 134°; C4-N5-C6-C7 109°; N5-C6-C7-O8 -35°; C6-C7-O9-C10 177°", "delta_e_kcal_per_mol": 0.56}
{"conformer": "5", "shape": "C2-C3-C4-N5 -130°; C4-N5-C6-C7 -117°; N5-C6-C7-O8 -129°; C6-C7-O9-C10 180°", "delta_e_kcal_per_mol": 0.69}